Computed bond dissociation enthalpies of C#CCc1cccc(C[N+](=O)[O-])c1 (isolated molecules, 298.15 K, ±0.6 kcal/mol):

{"bond": "C-H", "radicals_formed": "[C]#CCc1cccc(C[N+](=O)[O-])c1 + [H]", "bond_dissociation_enthalpy_kcal_per_mol": 133.7}
{"bond": "C-H", "radicals_formed": "C#CCc1cc[c]c(C[N+](=O)[O-])c1 + [H]", "bond_dissociation_enthalpy_kcal_per_mol": 113.8}
{"bond": "C-H", "radicals_formed": "C#CCc1[c]ccc(C[N+](=O)[O-])c1 + [H]", "bond_dissociation_enthalpy_kcal_per_mol": 113.8}
{"bond": "C-H", "radicals_formed": "C#CCc1[c]c(C[N+](=O)[O-])ccc1 + [H]", "bond_dissociation_enthalpy_kcal_per_mol": 113.4}
{"bond": "C-H", "radicals_formed": "C#CCc1c[c]cc(C[N+](=O)[O-])c1 + [H]", "bond_dissociation_enthalpy_kcal_per_mol": 113.0}
{"bond": "C-C", "radicals_formed": "[C]#C + [CH2]c1cccc(C[N+](=O)[O-])c1", "bond_dissociation_enthalpy_kcal_per_mol": 112.3}
{"bond": "C-C", "radicals_formed": "C#CCc1c[c]ccc1 + [CH2][N+](=O)[O-]", "bond_dissociation_enthalpy_kcal_per_mol": 102.5}
{"bond": "C-C", "radicals_formed": "C#C[CH2] + O=[N+]([O-])Cc1c[c]ccc1", "bond_dissociation_enthalpy_kcal_per_mol": 91.5}
{"bond": "C-H", "radicals_formed": "C#CCc1cccc([CH][N+](=O)[O-])c1 + [H]", "bond_dissociation_enthalpy_kcal_per_mol": 87.9}
{"bond": "C-H", "radicals_formed": "C#C[CH]c1cccc(C[N+](=O)[O-])c1 + [H]", "bond_dissociation_enthalpy_kcal_per_mol": 79.7}
{"bond": "C-N", "radicals_formed": "C#CCc1cccc([CH2])c1 + O=[N+][O-]", "bond_dissociation_enthalpy_kcal_per_mol": 48.6}